Proton affinities of CC(=O)CC(O)COO, computed (isolated molecules, 298.15 K, ±2 kJ/mol)

| ion formed | atom | proton affinity (kJ/mol) |
| --- | --- | --- |
| CC(=[OH+])CC(O)COO | O | 881 |